## Acidities of O=[N+]([O-])C1CC(S)CO1 (calculated, gas phase, 298.15 K, machine-learned potential, ±2 kJ/mol)

| ion formed | atom | deprotonation enthalpy (kJ/mol) |
| --- | --- | --- |
| O=[N+]([O-])C1CC([S-])CO1 | S | 1411.4 |
| O=[N+]([O-])[C-]1CC(S)CO1 | C | 1497.9 |